Computed electron affinities of radicals (isolated molecules, 298.15 K, from a machine-learned potential, ±1.8 kJ/mol):

radical: anion, electron affinity (kJ/mol)
NCOC(=O)[CH]Cc1ccccc1: NCOC(=O)[CH-]Cc1ccccc1, 171
NCOC(=O)[CH]F: NCOC(=O)[CH-]F, 175
NCOC(=O)[CH]S: NCOC(=O)[CH-]S, 164
NCOC(=O)C[S]: NCOC(=O)C[S-], 251